Conformers, computed (gas phase, atoms numbered as in the SMILES, hydrogens last, ±0.4 kJ/mol)

CSCOc1cccc(OC(C)=O)c1

{"conformer": "1", "shape": "C1-S2-C3-O4 65°; S2-C3-O4-C5 78°; C3-O4-C5-C6 176°; C8-C9-O10-C11 -127°; C9-O10-C11-C12 -178°", "relative_energy_kj_per_mol": 0.00}
{"conformer": "2", "shape": "C1-S2-C3-O4 -65°; S2-C3-O4-C5 -75°; C3-O4-C5-C6 0°; C8-C9-O10-C11 -71°; C9-O10-C11-C12 179°", "relative_energy_kj_per_mol": 1.92}
{"conformer": "3", "shape": "C1-S2-C3-O4 -65°; S2-C3-O4-C5 -76°; C3-O4-C5-C6 1°; C8-C9-O10-C11 62°; C9-O10-C11-C12 -179°", "relative_energy_kj_per_mol": 2.04}
{"conformer": "4", "shape": "C1-S2-C3-O4 65°; S2-C3-O4-C5 75°; C3-O4-C5-C6 0°; C8-C9-O10-C11 -106°; C9-O10-C11-C12 -180°", "relative_energy_kj_per_mol": 2.07}
{"conformer": "5", "shape": "C1-S2-C3-O4 -68°; S2-C3-O4-C5 174°; C3-O4-C5-C6 -173°; C8-C9-O10-C11 128°; C9-O10-C11-C12 180°", "relative_energy_kj_per_mol": 4.74}

CSc1cccc(OCBr)c1

{"conformer": "1", "shape": "C1-S2-C3-C4 178°; C6-C7-O8-C9 5°; C7-O8-C9-Br10 -79°", "relative_energy_kj_per_mol": 0.00}
{"conformer": "2", "shape": "C1-S2-C3-C4 121°; C6-C7-O8-C9 173°; C7-O8-C9-Br10 78°", "relative_energy_kj_per_mol": 3.37}
{"conformer": "3", "shape": "C1-S2-C3-C4 -58°; C6-C7-O8-C9 -174°; C7-O8-C9-Br10 -79°", "relative_energy_kj_per_mol": 5.18}
{"conformer": "4", "shape": "C1-S2-C3-C4 -56°; C6-C7-O8-C9 -5°; C7-O8-C9-Br10 78°", "relative_energy_kj_per_mol": 5.63}

CSc1cccc(OCC(C)(C)C)c1

{"conformer": "1", "shape": "C1-S2-C3-C4 -179°; C6-C7-O8-C9 0°; C7-O8-C9-C10 180°; O8-C9-C10-C11 -62°", "relative_energy_kj_per_mol": 0.00}
{"conformer": "2", "shape": "C1-S2-C3-C4 -57°; C6-C7-O8-C9 -179°; C7-O8-C9-C10 180°; O8-C9-C10-C11 61°", "relative_energy_kj_per_mol": 4.80}
{"conformer": "3", "shape": "C1-S2-C3-C4 -116°; C6-C7-O8-C9 -178°; C7-O8-C9-C10 179°; O8-C9-C10-C11 61°", "relative_energy_kj_per_mol": 4.96}
{"conformer": "4", "shape": "C1-S2-C3-C4 60°; C6-C7-O8-C9 -1°; C7-O8-C9-C10 -180°; O8-C9-C10-C11 -61°", "relative_energy_kj_per_mol": 5.48}
{"conformer": "5", "shape": "C1-S2-C3-C4 91°; C6-C7-O8-C9 3°; C7-O8-C9-C10 179°; O8-C9-C10-C11 -60°", "relative_energy_kj_per_mol": 6.25}

CSc1cccc(OCC(F)(F)F)c1

{"conformer": "1", "shape": "C1-S2-C3-C4 -179°; C6-C7-O8-C9 -1°; C7-O8-C9-C10 -179°; O8-C9-C10-F11 61°", "relative_energy_kj_per_mol": 0.00}
{"conformer": "2", "shape": "C1-S2-C3-C4 -2°; C6-C7-O8-C9 179°; C7-O8-C9-C10 -178°; O8-C9-C10-F11 -60°", "relative_energy_kj_per_mol": 0.67}
{"conformer": "3", "shape": "C1-S2-C3-C4 1°; C6-C7-O8-C9 -3°; C7-O8-C9-C10 -177°; O8-C9-C10-F11 -61°", "relative_energy_kj_per_mol": 2.12}
{"conformer": "4", "shape": "C1-S2-C3-C4 -110°; C6-C7-O8-C9 -178°; C7-O8-C9-C10 179°; O8-C9-C10-F11 -60°", "relative_energy_kj_per_mol": 6.14}
{"conformer": "5", "shape": "C1-S2-C3-C4 83°; C6-C7-O8-C9 -179°; C7-O8-C9-C10 179°; O8-C9-C10-F11 61°", "relative_energy_kj_per_mol": 6.20}

CSc1cccc(OCC=O)c1

{"conformer": "1", "shape": "C1-S2-C3-C4 -176°; C6-C7-O8-C9 180°; C7-O8-C9-C10 -70°; O8-C9-C10-O11 158°", "relative_energy_kj_per_mol": 0.00}
{"conformer": "2", "shape": "C1-S2-C3-C4 179°; C6-C7-O8-C9 1°; C7-O8-C9-C10 71°; O8-C9-C10-O11 -165°", "relative_energy_kj_per_mol": 0.05}
{"conformer": "3", "shape": "C1-S2-C3-C4 179°; C6-C7-O8-C9 -2°; C7-O8-C9-C10 -180°; O8-C9-C10-O11 175°", "relative_energy_kj_per_mol": 0.42}
{"conformer": "4", "shape": "C1-S2-C3-C4 0°; C6-C7-O8-C9 179°; C7-O8-C9-C10 -180°; O8-C9-C10-O11 -179°", "relative_energy_kj_per_mol": 0.79}
{"conformer": "5", "shape": "C1-S2-C3-C4 -122°; C6-C7-O8-C9 180°; C7-O8-C9-C10 -179°; O8-C9-C10-O11 179°", "relative_energy_kj_per_mol": 5.92}

CSc1cccc(OCCc2ccccc2)c1

{"conformer": "1", "shape": "C1-S2-C3-C4 3°; C6-C7-O8-C9 179°; C7-O8-C9-C10 -178°; O8-C9-C10-C11 66°; C9-C10-C11-C12 -93°", "relative_energy_kj_per_mol": 0.00}
{"conformer": "2", "shape": "C1-S2-C3-C4 -180°; C6-C7-O8-C9 146°; C7-O8-C9-C10 120°; O8-C9-C10-C11 -69°; C9-C10-C11-C12 -95°", "relative_energy_kj_per_mol": 0.51}
{"conformer": "3", "shape": "C1-S2-C3-C4 -55°; C6-C7-O8-C9 180°; C7-O8-C9-C10 180°; O8-C9-C10-C11 -180°; C9-C10-C11-C12 -88°", "relative_energy_kj_per_mol": 3.21}
{"conformer": "4", "shape": "C1-S2-C3-C4 60°; C6-C7-O8-C9 0°; C7-O8-C9-C10 -180°; O8-C9-C10-C11 -180°; C9-C10-C11-C12 -89°", "relative_energy_kj_per_mol": 3.81}
{"conformer": "5", "shape": "C1-S2-C3-C4 -122°; C6-C7-O8-C9 -178°; C7-O8-C9-C10 178°; O8-C9-C10-C11 -68°; C9-C10-C11-C12 -96°", "relative_energy_kj_per_mol": 4.88}